**Geometry and vibrations, computed (isolated molecules, Å, at the energy minimum)**

C=C(C)[C@@H](Cc1ccccc1)N=O, C11H13NO

26
C=C(C)[C@@H](Cc1ccccc1)N=O
C 0.1074 1.5432 -1.0749
C -1.2723 -2.1872 0.0377
O 0.3388 -1.2197 3.7602
C 0.4073 0.7097 1.2883
H 1.9650 0.9955 -3.8573
H -0.0792 2.1780 -3.1148
C 0.5070 1.6099 -2.4063
C 2.0026 0.1614 -0.5732
H -2.1258 -2.4913 -0.5527
H -0.3756 -2.7873 -0.0330
H -3.3820 -0.7034 0.3936
H -2.8336 -0.1145 1.9718
H -0.3681 1.4438 1.5073
C -0.1122 -0.7023 1.6081
N -0.4798 -0.6780 3.0586
H 0.6922 -1.4284 1.4818
H 3.3025 -0.2883 -2.2163
H -2.3799 0.7427 0.5083
C 1.6543 0.9474 -2.8234
H 1.2463 0.9134 1.9566
H -0.7853 2.0659 -0.7567
C -1.3233 -1.1028 0.8133
C -2.5509 -0.2495 0.9284
C 2.4043 0.2237 -1.9010
C 0.8479 0.8181 -0.1450
H 2.5923 -0.4000 0.1409

Frequencies (harmonic, cm-1): 17, 44, 50, 76, 89, 168, 181, 231, 288, 294, 356, 399, 411, 475, 504, 528, 571, 610, 629, 710, 721, 761, 810, 825, 858, 919, 926, 941, 972, 987, 995, 1006, 1019, 1049, 1050, 1057, 1073, 1107, 1172, 1186, 1200, 1232, 1276, 1312, 1328, 1348, 1355, 1370, 1416, 1458, 1484, 1488, 1498, 1507, 1534, 1586, 1634, 1655, 1704, 3040, 3048, 3068, 3102, 3107, 3135, 3144, 3168, 3173, 3187, 3196, 3208, 3234
Zero-point energy: 564 kJ/mol
Entropy at 298.15 K (vibrations below 60 cm^-1 counted as 60): 471.5 J/(mol K)
Rotational constants (GHz): 1.390, 0.504, 0.450

N#Cc1cncc(NO)c1, C6H5N3O

15
N#Cc1cncc(NO)c1
N -1.5024 -0.8140 1.3210
C 0.1332 0.4364 -0.5790
C 0.6831 -0.3136 0.4470
C -1.8853 1.3090 -1.6646
N -2.3959 1.9255 -2.5012
H 3.3896 0.5193 -0.3051
C -2.0354 -0.0862 0.3392
C -0.1795 -0.9208 1.3665
H 2.3154 -1.3679 0.9376
N 2.0700 -0.4300 0.6470
H 0.2278 -1.5162 2.1757
H 0.7584 0.9067 -1.3206
C -1.2562 0.5476 -0.6258
H -3.1129 -0.0063 0.3132
O 2.7900 -0.1895 -0.5508

Frequencies (harmonic, cm-1): 85, 125, 138, 201, 256, 351, 385, 438, 467, 480, 550, 589, 624, 700, 714, 821, 905, 931, 957, 1000, 1036, 1052, 1171, 1190, 1256, 1312, 1345, 1399, 1450, 1471, 1519, 1614, 1650, 2284, 3158, 3200, 3238, 3524, 3822
Zero-point energy: 284 kJ/mol
Entropy at 298.15 K (vibrations below 60 cm^-1 counted as 60): 382.2 J/(mol K)
Rotational constants (GHz): 2.263, 0.986, 0.690

NC(=O)[C@@H]1CSc2nc(C(F)(F)F)ccc21, C9H7F3N2OS

23
NC(=O)[C@@H]1CSc2nc(C(F)(F)F)ccc21
O -1.8146 -2.9004 0.5809
H -0.8932 -1.3177 2.2426
N -2.8455 -1.1294 -0.3855
C 0.0273 -0.2785 0.5949
H 1.2726 -2.0228 0.6232
C 1.1541 -1.0064 0.2736
C 1.9012 0.8880 -0.9709
C -1.9789 -1.7008 0.4892
F 3.3559 2.7115 -1.2562
C -1.9192 0.5420 1.7929
C -1.1798 -0.7369 1.3683
H -1.5423 0.8885 2.7525
N 0.8150 1.6141 -0.6797
C -0.0803 1.0254 0.0891
C 2.9023 1.6048 -1.8450
F 2.3630 1.9611 -3.0106
H -2.9939 0.3966 1.8652
S -1.5761 1.8327 0.5487
H 3.0296 -0.9249 -0.8014
F 3.9595 0.8295 -2.1113
H -3.2722 -1.7333 -1.0655
C 2.1271 -0.4030 -0.5271
H -2.8116 -0.1399 -0.5680

Frequencies (harmonic, cm-1): 27, 52, 54, 95, 126, 149, 176, 243, 284, 300, 322, 367, 398, 421, 438, 447, 495, 528, 537, 575, 596, 609, 659, 678, 716, 732, 752, 785, 806, 842, 865, 897, 964, 987, 1041, 1096, 1115, 1124, 1153, 1176, 1207, 1210, 1221, 1248, 1278, 1315, 1322, 1375, 1377, 1417, 1484, 1490, 1624, 1630, 1634, 1768, 3078, 3104, 3141, 3198, 3235, 3553, 3699
Zero-point energy: 414 kJ/mol
Entropy at 298.15 K (vibrations below 60 cm^-1 counted as 60): 491.3 J/(mol K)
Rotational constants (GHz): 0.974, 0.277, 0.244

C#Cc1nc(N(C)c2c[nH]c(NC(=O)CC#N)n2)ccc1O, C14H12N6O2

34
C#Cc1nc(N(C)c2c[nH]c(NC(=O)CC#N)n2)ccc1O
C 0.0262 2.6860 0.5473
C 5.7517 -1.9034 -0.7114
C -4.2813 -1.4671 -0.0013
H -6.1788 -0.2012 0.2654
H -4.7761 3.0077 0.7192
N 6.7651 0.4857 -0.4086
C 0.3362 0.3016 0.0828
H 4.1560 0.0980 -0.2634
C -4.1085 2.1715 0.5703
N -2.4128 0.0031 0.1785
O 3.6421 -2.9877 -0.7468
H 6.0194 -2.3159 -1.6827
N 1.6885 0.5684 0.0177
H 1.1044 2.6009 0.5521
C 2.2415 -0.5916 -0.2291
C -3.7483 -0.1513 0.1939
H -2.3322 3.3305 0.6878
O -5.9869 0.7331 0.4078
C -4.6399 0.8966 0.3888
C 6.3549 -0.5861 -0.5484
C 0.1005 -1.0373 -0.1305
H -0.3031 3.0950 1.5027
H -0.7959 -1.6173 -0.1558
H 1.6087 -2.5473 -0.5184
C 4.2294 -1.9283 -0.6101
N 3.6175 -0.7481 -0.3669
N -0.5359 1.3630 0.3392
H 6.1371 -2.5824 0.0475
C -1.9079 1.2181 0.3548
H -5.2801 -3.4838 -0.2980
H -0.2706 3.3678 -0.2516
C -4.8334 -2.5308 -0.1563
C -2.7433 2.3440 0.5541
N 1.3562 -1.5913 -0.3307

Frequencies (harmonic, cm-1): 13, 25, 52, 58, 67, 84, 88, 99, 115, 129, 170, 184, 217, 232, 274, 290, 342, 351, 356, 369, 370, 389, 412, 438, 439, 484, 492, 520, 548, 563, 584, 616, 618, 624, 648, 658, 661, 675, 683, 727, 732, 765, 768, 819, 829, 836, 933, 945, 950, 970, 990, 1014, 1056, 1115, 1123, 1157, 1159, 1171, 1181, 1233, 1253, 1260, 1281, 1294, 1316, 1335, 1346, 1368, 1429, 1444, 1453, 1466, 1492, 1516, 1518, 1530, 1579, 1606, 1632, 1647, 1659, 1737, 2155, 2300, 3026, 3082, 3085, 3130, 3194, 3206, 3240, 3350, 3457, 3601, 3632, 3764
Zero-point energy: 663 kJ/mol
Entropy at 298.15 K (vibrations below 60 cm^-1 counted as 60): 617.1 J/(mol K)
Rotational constants (GHz): 0.750, 0.112, 0.098